Computed vibrations of COC(=O)CNC(=O)OCO, C5H9NO5 (isolated molecules, harmonic)

Frequencies (harmonic, cm-1): 16, 55, 85, 90, 124, 146, 164, 169, 234, 277, 322, 371, 480, 495, 566, 592, 621, 691, 760, 802, 906, 978, 1027, 1029, 1061, 1086, 1137, 1187, 1209, 1220, 1245, 1254, 1287, 1314, 1409, 1427, 1460, 1486, 1498, 1505, 1508, 1521, 1570, 1763, 1801, 3057, 3071, 3074, 3094, 3156, 3176, 3189, 3637, 3786
Zero-point energy: 98.9 kcal/mol
Entropy at 298.15 K (vibrations below 60 cm^-1 counted as 60): 456.8 J/(mol K)
Rotational constants (GHz): 4.415, 0.389, 0.367